# Geometry (calculated, isolated molecules, Å, at the energy minimum)

20
C7H6F3NO3
H -2.2163 0.2235 -1.1075
C 1.5119 -0.4680 -0.7628
O -1.9788 0.5745 -0.2436
H 3.1358 -0.0473 0.5628
C -0.6489 0.3715 -0.0513
C -0.0705 0.8964 1.1086
C 0.1485 -0.3091 -0.9563
O -0.2554 2.4928 2.8016
H 1.7342 1.1623 2.2073
F -1.4106 -2.2782 -3.3297
O -0.4849 -0.7446 -2.1320
F 0.3492 -2.8131 -2.2139
H -0.4026 2.2018 3.7044
C 1.2921 0.7364 1.3208
C -0.7516 -2.0688 -2.2054
H 2.1024 -0.9877 -1.5010
F -1.5047 -2.4841 -1.1877
C 2.0756 0.0602 0.3891
H -1.6923 1.9760 1.5597
N -0.9333 1.5056 2.0368

Structure: ONc1cccc(OC(F)(F)F)c1O

14
C2H3F2N5OS
C 0.9431 -0.7268 -0.6878
O -0.1445 -1.1472 0.1530
N 0.8140 0.5115 -1.3249
H -1.1569 0.2389 -1.6658
F 0.9945 -1.7130 -1.5763
S -1.5523 -0.9072 2.3848
N 0.0200 0.8150 1.4400
N -1.3444 0.5627 3.1928
F 2.0474 -0.7338 0.0519
H -0.1963 0.2312 -2.9966
C -0.4464 -0.3798 1.1993
N -0.5163 1.3130 2.5832
N -0.3543 0.6775 -2.1050
H 0.8923 1.2580 -0.6485

Structure: NNC(F)(F)Oc1nnns1